Geometry and vibrations of NC(=O)/C=C/[C@H]1C[C@H]1S, C6H9NOS (computed, isolated molecules, Å, at the energy minimum)

Frequencies (harmonic, cm-1): 32, 73, 111, 133, 222, 247, 281, 324, 364, 370, 467, 527, 551, 580, 678, 729, 840, 843, 869, 899, 930, 945, 1002, 1047, 1072, 1091, 1109, 1134, 1184, 1227, 1275, 1321, 1326, 1381, 1416, 1488, 1625, 1692, 1757, 2692, 3146, 3162, 3170, 3179, 3189, 3241, 3601, 3732
Zero-point energy: 89.0 kcal/mol
Entropy at 298.15 K (vibrations below 60 cm^-1 counted as 60): 414.0 J/(mol K)
Rotational constants (GHz): 2.809, 0.595, 0.543

18
NC(=O)/C=C/[C@H]1C[C@H]1S C6H9NOS
N 0.282 -1.067 2.851
C 1.283 -1.373 1.970
O 2.346 -1.839 2.339
C 1.038 -1.071 0.539
C 0.101 -0.233 0.080
C -0.081 0.071 -1.344
C -1.468 0.319 -1.888
C -0.499 1.457 -1.804
S -0.879 2.757 -0.651
H -0.663 -0.991 2.525
H 0.420 -1.390 3.792
H 1.737 -1.550 -0.133
H -0.555 0.285 0.770
H 0.610 -0.428 -2.010
H -2.275 0.311 -1.169
H -1.712 -0.073 -2.863
H -0.061 1.788 -2.733
H 0.377 3.024 -0.271